Reaction enthalpies from bond strengths (calculated, gas phase, 298.15 K, bond dissociation enthalpies in kJ/mol, ±2 kJ/mol):

N#Cc1ccc(C(Br)CO)cc1 + [H][H] -> N#Cc1ccc(CBr)cc1 + CO
Broken: C-C in N#Cc1ccc(C(Br)CO)cc1 315.6, H-H in [H][H] 435.4
Formed: C-H in N#Cc1ccc(CBr)cc1 365.1, C-H in CO 401.6
ΔH = 751.0 - 766.7 = -15.7 kJ/mol

NC(=O)C(Br)CCc1ccccc1 + S -> Sc1ccccc1 + CCC(Br)C(N)=O
Broken: C-C in NC(=O)C(Br)CCc1ccccc1 435.7, S-H in S 380.5
Formed: C-S in Sc1ccccc1 366.4, C-H in CCC(Br)C(N)=O 427.6
ΔH = 816.2 - 794.0 = 22.2 kJ/mol

NC(=O)C(Br)CO + [H][H] -> NC(=O)CBr + CO
Broken: C-C in NC(=O)C(Br)CO 350.0, H-H in [H][H] 435.4
Formed: C-H in NC(=O)CBr 394.0, C-H in CO 401.6
ΔH = 785.4 - 795.6 = -10.2 kJ/mol

NC(=O)C(Br)Cc1ccc(C(F)(F)F)cc1 + OO -> Oc1ccc(C(F)(F)F)cc1 + NC(=O)C(Br)CO
Broken: C-C in NC(=O)C(Br)Cc1ccc(C(F)(F)F)cc1 430.8, O-O in OO 209.5
Formed: C-O in Oc1ccc(C(F)(F)F)cc1 469.9, C-O in NC(=O)C(Br)CO 398.4
ΔH = 640.3 - 868.3 = -228.0 kJ/mol